# Bonds broken and formed, calculated (gas phase, 298.15 K, bond dissociation enthalpies in kJ/mol, ±2 kJ/mol)

CCC1CCC(=O)O1 + chloromethane, CCl -> CC(C)C1CCC(=O)O1 + hydrogen chloride, Cl
Broken: C-H in CCC1CCC(=O)O1 418.0, C-Cl in chloromethane, CCl 349.7
Formed: C-C in CC(C)C1CCC(=O)O1 374.8, H-Cl in hydrogen chloride, Cl 431.1
ΔH = 767.7 - 805.9 = -38.2 kJ/mol